## Calculated bond lengths and angles (gas phase, atoms numbered as in the SMILES, hydrogens last)

### NC(=O)[C@H]1CCCCCO1

bond,length (Å)
N1-C2,1.349
C2=O3,1.217
C2-C4,1.528
C4-C5,1.528
C5-C6,1.529
C6-C7,1.527
C7-C8,1.524
C8-C9,1.519
C9-O10,1.422
O10-C4,1.418

angle,value (degrees)
N1-C2-O3,124.0
N1-C2-C4,115.5
O3-C2-C4,120.5
C2-C4-C5,109.6
C2-C4-O10,108.0
C5-C4-O10,114.6
C4-C5-C6,113.9
C5-C6-C7,112.5
C6-C7-C8,114.9
C7-C8-C9,114.8
C8-C9-O10,111.0
C9-O10-C4,116.3

### NC(=O)[C@H]1CCCCN[C@H]1Oc1ccccc1[C@H](O)n1ncnn1

bond,length (Å)
N1-C2,1.359
C2=O3,1.218
C2-C4,1.528
C4-C5,1.531
C5-C6,1.527
C6-C7,1.522
C7-C8,1.522
C8-N9,1.465
N9-C10,1.446
C10-O11,1.436
O11-C12,1.376
C12:C13,1.396
C13:C14,1.384
C14:C15,1.393
C15:C16,1.384
C16:C17,1.400
C17-C18,1.524
C18-O19,1.370
C18-N20,1.487
N20:N21,1.324
N21:C22,1.326
C22:N23,1.346
N23:N24,1.314
C10-C4,1.524
C17:C12,1.395
N24:N20,1.317

angle,value (degrees)
N1-C2-O3,122.3
N1-C2-C4,117.4
O3-C2-C4,120.3
C2-C4-C5,116.4
C2-C4-C10,104.5
C5-C4-C10,113.9
C4-C5-C6,112.7
C5-C6-C7,115.1
C6-C7-C8,114.7
C7-C8-N9,112.2
C8-N9-C10,120.3
N9-C10-O11,107.8
N9-C10-C4,114.7
O11-C10-C4,105.4